Effects of one substituent, calculated (isolated molecules, 298.15 K, from a machine-learned potential, ±0.02 eV):

Bond dissociation enthalpy

substituent,molecule,product,bond dissociation enthalpy (eV)
formyl,C=CC(C=O)OC(=O)CC#CC,[CH]=CC(C=O)OC(=O)CC#CC + [H],4.841
bromo,C=CC(Br)OC(=O)CC#CC,[CH]=CC(Br)OC(=O)CC#CC + [H],4.878
acetamido,C=CC(NC(C)=O)OC(=O)CC#CC,[CH]=CC(NC(C)=O)OC(=O)CC#CC + [H],4.806
hydroxymethyl,C=CC(CO)OC(=O)CC#CC,[CH]=CC(CO)OC(=O)CC#CC + [H],4.826
fluoro,C=CC(F)OC(=O)CC#CC,[CH]=CC(F)OC(=O)CC#CC + [H],4.851
H,C=CCOC(=O)CC#CC,[CH]=CCOC(=O)CC#CC + [H],4.826

substituent,molecule,product,bond dissociation enthalpy (eV)
methylsulfonyl,COc1ccc(S(C)(=O)=O)cc1,COc1[c]cc(S(C)(=O)=O)cc1 + [H],4.901
chloro,COc1ccc(Cl)cc1,COc1[c]cc(Cl)cc1 + [H],4.892
silyl,COc1ccc([SiH3])cc1,COc1[c]cc([SiH3])cc1 + [H],4.871
formyl,COc1ccc(C=O)cc1,COc1[c]cc(C=O)cc1 + [H],4.885
phosphonooxy,COc1ccc(OP(=O)(O)O)cc1,COc1[c]cc(OP(=O)(O)O)cc1 + [H],4.898
carbamoyl,COc1ccc(C(N)=O)cc1,COc1[c]cc(C(N)=O)cc1 + [H],4.885
2-oxopropyl,COc1ccc(CC(C)=O)cc1,COc1[c]cc(CC(C)=O)cc1 + [H],4.880
fluoromethyl,COc1ccc(CF)cc1,COc1[c]cc(CF)cc1 + [H],4.883
methoxy,COc1ccc(OC)cc1,COc1[c]cc(OC)cc1 + [H],4.877
azidocarbonyl,COc1ccc(C(=O)N=[N+]=[N-])cc1,COc1[c]cc(C(=O)N=[N+]=[N-])cc1 + [H],4.897
isopropenyl,C=C(C)c1ccc(OC)cc1,C=C(C)c1c[c]c(OC)cc1 + [H],4.871
phosphono,COc1ccc(P(=O)(O)O)cc1,COc1[c]cc(P(=O)(O)O)cc1 + [H],4.895
acetoxy,COc1ccc(OC(C)=O)cc1,COc1[c]cc(OC(C)=O)cc1 + [H],4.889
allyl,C=CCc1ccc(OC)cc1,C=CCc1c[c]c(OC)cc1 + [H],4.875
trifluoromethyl,COc1ccc(C(F)(F)F)cc1,COc1[c]cc(C(F)(F)F)cc1 + [H],4.907
methoxycarbonyl,COC(=O)c1ccc(OC)cc1,COC(=O)c1c[c]c(OC)cc1 + [H],4.892
oxiranyl,COc1ccc(C2CO2)cc1,COc1[c]cc(C2CO2)cc1 + [H],4.879
dimethylphosphoryl,COc1ccc(P(C)(C)=O)cc1,COc1[c]cc(P(C)(C)=O)cc1 + [H],4.880
2-hydroxyethyl,COc1ccc(CCO)cc1,COc1[c]cc(CCO)cc1 + [H],4.881
carboxymethyl,COc1ccc(CC(=O)O)cc1,COc1[c]cc(CC(=O)O)cc1 + [H],4.885

Proton affinity

substituent,molecule,product,proton affinity (eV)
methoxy,COc1ccc2ccc(CN)nc2c1,COc1ccc2ccc(CN)[nH+]c2c1,10.463
methylthio,CSc1ccc2ccc(CN)nc2c1,CSc1ccc2ccc(CN)[nH+]c2c1,10.397
methoxycarbonyl,COC(=O)c1ccc2ccc(CN)nc2c1,COC(=O)c1ccc2ccc(CN)[nH+]c2c1,10.264
chloro,NCc1ccc2ccc(Cl)cc2n1,NCc1ccc2ccc(Cl)cc2[nH+]1,10.205
aminomethyl,NCc1ccc2ccc(CN)nc2c1,NCc1ccc2ccc(CN)[nH+]c2c1,10.502
acetoxy,CC(=O)Oc1ccc2ccc(CN)nc2c1,CC(=O)Oc1ccc2ccc(CN)[nH+]c2c1,10.389
dimethylamino,CN(C)c1ccc2ccc(CN)nc2c1,CN(C)c1ccc2ccc(CN)[nH+]c2c1,10.740
H,NCc1ccc2ccccc2n1,NCc1ccc2ccccc2[nH+]1,10.333
vinyl,C=Cc1ccc2ccc(CN)nc2c1,C=Cc1ccc2ccc(CN)[nH+]c2c1,10.392
hydroxymethyl,NCc1ccc2ccc(CO)cc2n1,NCc1ccc2ccc(CO)cc2[nH+]1,10.460
nitro,NCc1ccc2ccc([N+](=O)[O-])cc2n1,NCc1ccc2ccc([N+](=O)[O-])cc2[nH+]1,9.942
hydroxy,NCc1ccc2ccc(O)cc2n1,NCc1ccc2ccc(O)cc2[nH+]1,10.394
cyclopropyl,NCc1ccc2ccc(C3CC3)cc2n1,NCc1ccc2ccc(C3CC3)cc2[nH+]1,10.470
methyl,Cc1ccc2ccc(CN)nc2c1,Cc1ccc2ccc(CN)[nH+]c2c1,10.428
acetyl,CC(=O)c1ccc2ccc(CN)nc2c1,CC(=O)c1ccc2ccc(CN)[nH+]c2c1,10.212
methylsulfonyl,CS(=O)(=O)c1ccc2ccc(CN)nc2c1,CS(=O)(=O)c1ccc2ccc(CN)[nH+]c2c1,10.071
acetamido,CC(=O)Nc1ccc2ccc(CN)nc2c1,CC(=O)Nc1ccc2ccc(CN)[nH+]c2c1,10.553
formyl,NCc1ccc2ccc(C=O)cc2n1,NCc1ccc2ccc(C=O)cc2[nH+]1,10.112
fluoro,NCc1ccc2ccc(F)cc2n1,NCc1ccc2ccc(F)cc2[nH+]1,10.210
mercapto,NCc1ccc2ccc(S)cc2n1,NCc1ccc2ccc(S)cc2[nH+]1,10.343